## Computed reaction thermochemistry (isolated molecules, 298.15 K, ±3 kJ/mol)

reaction	type	heat of reaction (kJ/mol)	Gibbs energy of reaction (kJ/mol)	log10 K
C[Si](C)(C)c1cc(F)cnn1 + chlorine (ClCl) -> C[Si](C)(CCl)c1cc(F)cnn1 + hydrogen chloride (Cl)	chlorination of a saturated carbon	-105.8	-103.9	18.2